Calculated bond dissociation enthalpy by substituent (isolated molecules, 298.15 K, ±0.4 kcal/mol)

substituent: molecule, product, bond dissociation enthalpy (kcal/mol)
tert-butyl: CNC(=O)NCC(C)(C)C, [CH3] + CC(C)(C)CNC([NH])=O, 88.4
carbamoyl: CNC(=O)NCC(N)=O, [CH3] + [NH]C(=O)NCC(N)=O, 90.1
trifluoromethyl: CNC(=O)NCC(F)(F)F, [CH3] + [NH]C(=O)NCC(F)(F)F, 90.4
chloro: CNC(=O)NCCl, [CH3] + [NH]C(=O)NCCl, 91.0
bromo: CNC(=O)NCBr, [CH3] + [NH]C(=O)NCBr, 91.2

methoxycarbonyl: COC(=O)COCN(C)C, [CH2]C(=O)OC + CN(C)C[O], 79.1
isopropyl: CC(C)COCN(C)C, [CH2]C(C)C + CN(C)C[O], 85.9
acetoxy: CC(=O)OCOCN(C)C, [CH2]OC(C)=O + CN(C)C[O], 88.0
methoxy: COCOCN(C)C, [CH2]OC + CN(C)C[O], 88.1
fluoro: CN(C)COCF, CN(C)C[O] + [CH2]F, 93.2